Computed geometry (gas phase, Å, at the energy minimum)

O=C(/C=C\CC(F)(F)F)CO, C6H7F3O2:

18
O=C(/C=C\CC(F)(F)F)CO
O 0.2500 -1.5327 0.7396
C -0.0179 -1.3971 -0.4420
C -0.2207 -0.0896 -1.0878
C -0.1437 1.0836 -0.4465
C 0.1568 1.2600 1.0111
C 0.1601 2.7111 1.4023
F 0.4239 2.8617 2.7017
F -1.0230 3.2943 1.1627
F 1.0815 3.4082 0.7224
C -0.1602 -2.6214 -1.3157
O 0.0650 -3.7921 -0.5925
H -0.4448 -0.0990 -2.1466
H -0.3113 1.9853 -1.0222
H 1.1273 0.8379 1.2674
H -0.5749 0.7436 1.6303
H -1.1677 -2.6142 -1.7469
H 0.5457 -2.5332 -2.1490
H 0.2539 -3.5064 0.3117

Rotational constants (GHz): 3.061, 0.412, 0.389

O=C(/C=C/CC(F)(F)F)CS, C6H7F3OS:

18
O=C(/C=C/CC(F)(F)F)CS
O -0.0384 1.1335 -2.2311
C 0.1272 1.4500 -1.0716
C 0.1983 0.4550 0.0300
C -0.0131 -0.8408 -0.2042
C 0.0443 -1.8894 0.8576
C -1.2310 -2.6893 0.9446
F -1.1432 -3.6263 1.8950
F -1.5022 -3.3133 -0.2076
F -2.2844 -1.9212 1.2384
C 0.2975 2.8991 -0.6811
S 2.0183 3.2011 -0.1887
H 0.4159 0.8177 1.0270
H -0.2245 -1.1547 -1.2197
H 0.2274 -1.4531 1.8375
H 0.8400 -2.6047 0.6449
H 0.0092 3.5421 -1.5065
H -0.2978 3.1359 0.2003
H 2.5565 2.8585 -1.3648

Rotational constants (GHz): 2.324, 0.322, 0.306

O=C(/C=C\CC(F)(F)F)CS, C6H7F3OS:

18
O=C(/C=C\CC(F)(F)F)CS
O -1.0698 -1.0222 -1.0109
C -0.9443 0.1846 -1.1103
C -0.0090 0.9680 -0.2763
C 0.6703 0.4607 0.7603
C 0.6225 -0.9628 1.2267
C 1.3240 -1.1344 2.5446
F 1.2808 -2.4039 2.9559
F 2.6158 -0.7818 2.4734
F 0.7694 -0.3832 3.5062
C -1.7433 0.9537 -2.1367
S -0.6575 1.4679 -3.4970
H 0.1103 2.0144 -0.5220
H 1.3168 1.1305 1.3138
H -0.4014 -1.3141 1.3353
H 1.0997 -1.6266 0.5064
H -2.1336 1.8797 -1.7162
H -2.5595 0.3387 -2.5019
H -0.2911 0.2308 -3.8514

Rotational constants (GHz): 2.634, 0.327, 0.317

O=C(/C=C\CC(F)(F)F)C[N+](=O)[O-], C6H6F3NO3:

19
O=C(/C=C\CC(F)(F)F)C[N+](=O)[O-]
O 1.4124 1.1856 -0.1754
C 0.8386 0.4403 -0.9421
C -0.2042 -0.5137 -0.5323
C -0.6537 -0.6057 0.7277
C -0.1951 0.2242 1.8867
C -0.9161 -0.1506 3.1517
F -0.7149 -1.4359 3.4740
F -2.2401 0.0203 3.0392
F -0.5024 0.5898 4.1817
C 1.2759 0.4690 -2.4060
N 0.2047 -0.0131 -3.3145
O 0.2997 -1.1489 -3.7553
O -0.7222 0.7547 -3.5193
H -0.6170 -1.1728 -1.2831
H -1.4187 -1.3449 0.9300
H -0.3603 1.2849 1.7020
H 0.8739 0.1061 2.0568
H 1.5049 1.4929 -2.6790
H 2.1345 -0.1820 -2.5427

Rotational constants (GHz): 1.987, 0.293, 0.281

O=C(/C=C/CC(F)(F)F)Cc1ccccc1, C12H11F3O:

27
O=C(/C=C/CC(F)(F)F)Cc1ccccc1
O -2.9565 -0.7895 1.2506
C -2.0410 -0.1733 0.7392
C -1.0893 0.5643 1.6007
C -0.0131 1.2160 1.1536
C 0.9448 1.9276 2.0537
C 1.1152 3.3755 1.6702
F 2.0086 3.9805 2.4587
F 1.5468 3.5028 0.4076
F -0.0298 4.0571 1.7663
C -1.8482 -0.1736 -0.7651
C -0.7211 -1.0911 -1.1802
C 0.2884 -0.6446 -2.0299
C 1.3232 -1.4931 -2.4103
C 1.3593 -2.8002 -1.9404
C 0.3536 -3.2547 -1.0931
C -0.6801 -2.4063 -0.7158
H -1.3228 0.5287 2.6582
H 0.2186 1.2290 0.0962
H 0.6108 1.8967 3.0888
H 1.9355 1.4752 1.9962
H -1.6495 0.8378 -1.1199
H -2.7904 -0.5094 -1.1959
H 0.2634 0.3722 -2.4018
H 2.0983 -1.1324 -3.0718
H 2.1624 -3.4611 -2.2334
H 0.3737 -4.2710 -0.7260
H -1.4609 -2.7633 -0.0566

Rotational constants (GHz): 0.808, 0.265, 0.222

O=C(/C=C\CC(F)(F)F)Cc1ccccc1, C12H11F3O:

27
O=C(/C=C\CC(F)(F)F)Cc1ccccc1
O 1.6691 -1.3072 -0.8111
C 0.6512 -1.1638 -0.1594
C -0.6377 -0.7747 -0.7746
C -0.8235 -0.6182 -2.0912
C 0.2250 -0.7919 -3.1483
C -0.3532 -0.6431 -4.5267
F 0.5832 -0.7940 -5.4669
F -0.9087 0.5637 -4.7086
F -1.3102 -1.5507 -4.7675
C 0.6408 -1.3543 1.3450
C 0.3412 -0.0517 2.0443
C 1.2370 1.0134 1.9356
C 0.9721 2.2246 2.5613
C -0.1943 2.3882 3.3024
C -1.0933 1.3347 3.4120
C -0.8261 0.1223 2.7834
H -1.4720 -0.6147 -0.1041
H -1.8131 -0.3374 -2.4305
H 1.0206 -0.0563 -3.0363
H 0.7006 -1.7687 -3.0805
H 1.6169 -1.7401 1.6326
H -0.1199 -2.0930 1.6031
H 2.1449 0.8877 1.3593
H 1.6758 3.0401 2.4728
H -0.3994 3.3300 3.7910
H -2.0007 1.4532 3.9871
H -1.5264 -0.6981 2.8757

Rotational constants (GHz): 1.203, 0.194, 0.188